## Calculated electron affinities of radicals (gas phase, 298.15 K, from a machine-learned potential, ±0.02 eV)

| radical | anion | electron affinity (eV) |
| --- | --- | --- |
| CC(=CC(C)(C)C)c1ccc([NH])cc1 | CC(=CC(C)(C)C)c1ccc([NH-])cc1 | 1.734 |
| [CH2]S(=O)(=O)CCCCl | [CH2-]S(=O)(=O)CCCCl | 2.467 |
| CS(=O)(=O)[CH]CCCl | CS(=O)(=O)[CH-]CCCl | 2.388 |
| [CH2]C(=O)NCCCN(C)C | [CH2-]C(=O)NCCCN(C)C | 1.524 |
| CC(=O)[N]CCCN(C)C | CC(=O)[N-]CCCN(C)C | 2.665 |
| [O]Cc1cc(Cl)n[nH]1 | [O-]Cc1cc(Cl)n[nH]1 | 2.840 |
| OCC1=CC(Cl)=N[N]1 | OCc1cc(Cl)n[n-]1 | 3.466 |
| CC(C)C[N]C(=O)NCCO | CC(C)C[N-]C(=O)NCCO | 2.838 |
| CC(C)CNC(=O)[N]CCO | CC(C)CNC(=O)[N-]CCO | 2.815 |
| [NH]Cc1ccc2cc(-c3ccccc3)oc2c1 | [NH-]Cc1ccc2cc(-c3ccccc3)oc2c1 | 1.133 |
| C=C(COC=CC[NH])Oc1ccccc1 | C=C(COC=CC[NH-])Oc1ccccc1 | 0.893 |
| CCC[N]C(=O)c1cccc(C(C)(C)C)c1 | CCC[N-]C(=O)c1cccc(C(C)(C)C)c1 | 2.908 |
| C=C[C](CC(C=C)[Si](C)(C)C)S(C)(=O)=O | C=C[C-](CC(C=C)[Si](C)(C)C)S(C)(=O)=O | 2.184 |
| [CH2]S(=O)(=O)C(C=C)CC(C=C)[Si](C)(C)C | C=CC(CC(C=C)S([CH2-])(=O)=O)[Si](C)(C)C | 2.336 |